# Calculated conformers (gas phase, atoms numbered as in the SMILES, hydrogens last, ±0.1 kcal/mol)

## FC(F)(F)Oc1csc2c(OC(F)(F)F)cncc12

{"conformer": "1", "shape": "F1-C2-O5-C6 -60°; C2-O5-C6-C7 0°; C9-C10-O11-C12 -104°; C10-O11-C12-F13 175°", "delta_e_kcal_per_mol": 0.00}
{"conformer": "2", "shape": "F1-C2-O5-C6 63°; C2-O5-C6-C7 -86°; C9-C10-O11-C12 102°; C10-O11-C12-F13 63°", "delta_e_kcal_per_mol": 0.20}
{"conformer": "3", "shape": "F1-C2-O5-C6 61°; C2-O5-C6-C7 -1°; C9-C10-O11-C12 -180°; C10-O11-C12-F13 -61°", "delta_e_kcal_per_mol": 0.30}
{"conformer": "4", "shape": "F1-C2-O5-C6 180°; C2-O5-C6-C7 -2°; C9-C10-O11-C12 -139°; C10-O11-C12-F13 -74°", "delta_e_kcal_per_mol": 0.56}

## FC(F)(F)Oc1csnc1SCc1ccnc2ccccc12

{"conformer": "1", "shape": "F1-C2-O5-C6 -56°; C2-O5-C6-C7 -74°; N9-C10-S11-C12 12°; C10-S11-C12-C13 79°; S11-C12-C13-C14 -109°", "delta_e_kcal_per_mol": 0.00}
{"conformer": "2", "shape": "F1-C2-O5-C6 53°; C2-O5-C6-C7 76°; N9-C10-S11-C12 -39°; C10-S11-C12-C13 -65°; S11-C12-C13-C14 108°", "delta_e_kcal_per_mol": 0.27}
{"conformer": "3", "shape": "F1-C2-O5-C6 -179°; C2-O5-C6-C7 -1°; N9-C10-S11-C12 4°; C10-S11-C12-C13 -179°; S11-C12-C13-C14 -101°", "delta_e_kcal_per_mol": 0.59}
{"conformer": "4", "shape": "F1-C2-O5-C6 -178°; C2-O5-C6-C7 -8°; N9-C10-S11-C12 1°; C10-S11-C12-C13 175°; S11-C12-C13-C14 103°", "delta_e_kcal_per_mol": 0.61}

## FC(F)(F)Oc1n[nH]c(NC2CCCC2)n1

{"conformer": "1", "shape": "F1-C2-O5-C6 -61°; C2-O5-C6-N7 -1°; N8-C9-N10-C11 23°; C9-N10-C11-C12 -76°", "delta_e_kcal_per_mol": 0.00}
{"conformer": "2", "shape": "F1-C2-O5-C6 -59°; C2-O5-C6-N7 175°; N8-C9-N10-C11 -22°; C9-N10-C11-C12 76°", "delta_e_kcal_per_mol": 0.11}
{"conformer": "3", "shape": "F1-C2-O5-C6 -61°; C2-O5-C6-N7 178°; N8-C9-N10-C11 -21°; C9-N10-C11-C12 -170°", "delta_e_kcal_per_mol": 0.17}
{"conformer": "4", "shape": "F1-C2-O5-C6 -65°; C2-O5-C6-N7 -173°; N8-C9-N10-C11 26°; C9-N10-C11-C12 180°", "delta_e_kcal_per_mol": 0.28}
{"conformer": "5", "shape": "F1-C2-O5-C6 -180°; C2-O5-C6-N7 179°; N8-C9-N10-C11 -169°; C9-N10-C11-C12 -171°", "delta_e_kcal_per_mol": 0.31}